Tautomeric equilibria, calculated (isolated molecules, 298.15 K, from a machine-learned potential, ±2 kJ/mol)

tautomer A: tautomer B, ΔH (A to B) (kJ/mol), ΔG (A to B) (kJ/mol)
N=C(O)N1CCC(Cc2ccccc2)C=C1O: NC(=O)N1CCC(Cc2ccccc2)CC1=O, -154.7, -155.6
NC(=O)N1CCC(Cc2ccccc2)C=C1O: NC(=O)N1CCC(Cc2ccccc2)CC1=O, -87.0, -88.8
N=C(O)N1CCC(Cc2ccccc2)CC1=O: NC(=O)N1CCC(Cc2ccccc2)CC1=O, -56.5, -59.2
NC(=O)N1CCC(S)C=C1O: NC(=O)N1CCC(S)CC1=O, -80.9, -82.5
N=C(O)N1CCC(S)CC1=O: NC(=O)N1CCC(S)CC1=O, -57.6, -59.5
N=C(O)N1CCC(S)C=C1O: NC(=O)N1CCC(S)CC1=O, -146.8, -148.2
NC1C=C(O)N(C2CC2)CC1: NC1CCN(C2CC2)C(=O)C1, -91.7, -92.5
NC1C=C(O)N(CO)CC1: NC1CCN(CO)C(=O)C1, -99.9, -99.4
NC1C=C(O)N(Cc2ccccc2)CC1: NC1CCN(Cc2ccccc2)C(=O)C1, -101.3, -101.3
NC1C=C(O)N(O)CC1: NC1CCN(O)C(=O)C1, -95.5, -95.1